Calculated bond dissociation enthalpies (gas phase, 298.15 K, some bonds left out, machine-learned potential, ±1.8 kJ/mol):

OB(O)C1CCC1

{"bond": "B-O", "radicals_formed": "[OH] + O[B]C1CCC1", "bond_dissociation_enthalpy_kj_per_mol": 620.7}
{"bond": "C-B", "radicals_formed": "O[B]O + [CH]1CCC1", "bond_dissociation_enthalpy_kj_per_mol": 423.5}
{"bond": "C-H", "radicals_formed": "OB(O)[C]1CCC1 + [H]", "bond_dissociation_enthalpy_kj_per_mol": 382.1}
{"bond": "C-H", "radicals_formed": "OB(O)C1[CH]CC1 + [H]", "bond_dissociation_enthalpy_kj_per_mol": 412.5}
{"bond": "C-H", "radicals_formed": "OB(O)C1C[CH]C1 + [H]", "bond_dissociation_enthalpy_kj_per_mol": 414.9}

CC(=O)C=CS

{"bond": "C-C", "radicals_formed": "[CH3] + O=[C]C=CS", "bond_dissociation_enthalpy_kj_per_mol": 359.8}
{"bond": "C-C", "radicals_formed": "C[C]=O + [CH]=CS", "bond_dissociation_enthalpy_kj_per_mol": 414.8}
{"bond": "C-S", "radicals_formed": "[CH]=CC(C)=O + [SH]", "bond_dissociation_enthalpy_kj_per_mol": 374.5}
{"bond": "C-H", "radicals_formed": "[CH2]C(=O)C=CS + [H]", "bond_dissociation_enthalpy_kj_per_mol": 400.8}
{"bond": "C-H", "radicals_formed": "CC(=O)[C]=CS + [H]", "bond_dissociation_enthalpy_kj_per_mol": 462.3}
{"bond": "C-H", "radicals_formed": "CC(=O)C=[C]S + [H]", "bond_dissociation_enthalpy_kj_per_mol": 444.6}
{"bond": "S-H", "radicals_formed": "CC(=O)C=C[S] + [H]", "bond_dissociation_enthalpy_kj_per_mol": 339.3}

CC(=O)CCSC(C)=O

{"bond": "C-C", "radicals_formed": "[CH3] + CC(=O)SCC[C]=O", "bond_dissociation_enthalpy_kj_per_mol": 356.9}
{"bond": "C-C", "radicals_formed": "C[C]=O + [CH2]CSC(C)=O", "bond_dissociation_enthalpy_kj_per_mol": 349.9}
{"bond": "C-C", "radicals_formed": "[CH2]C(C)=O + [CH2]SC(C)=O", "bond_dissociation_enthalpy_kj_per_mol": 331.8}
{"bond": "C-S", "radicals_formed": "[CH2]CC(C)=O + CC(=O)[S]", "bond_dissociation_enthalpy_kj_per_mol": 327.9}
{"bond": "C-S", "radicals_formed": "CC(=O)CC[S] + C[C]=O", "bond_dissociation_enthalpy_kj_per_mol": 319.1}
{"bond": "C-C", "radicals_formed": "CC(=O)CCS[C]=O + [CH3]", "bond_dissociation_enthalpy_kj_per_mol": 353.4}
{"bond": "C-H", "radicals_formed": "[CH2]C(=O)CCSC(C)=O + [H]", "bond_dissociation_enthalpy_kj_per_mol": 403.5}
{"bond": "C-H", "radicals_formed": "CC(=O)[CH]CSC(C)=O + [H]", "bond_dissociation_enthalpy_kj_per_mol": 384.7}
{"bond": "C-H", "radicals_formed": "CC(=O)C[CH]SC(C)=O + [H]", "bond_dissociation_enthalpy_kj_per_mol": 403.6}
{"bond": "C-H", "radicals_formed": "[CH2]C(=O)SCCC(C)=O + [H]", "bond_dissociation_enthalpy_kj_per_mol": 405.9}

CSCSCO

{"bond": "C-S", "radicals_formed": "[CH3] + OCSC[S]", "bond_dissociation_enthalpy_kj_per_mol": 312.1}
{"bond": "C-S", "radicals_formed": "C[S] + [CH2]SCO", "bond_dissociation_enthalpy_kj_per_mol": 285.2}
{"bond": "C-S", "radicals_formed": "[CH2]SC + OC[S]", "bond_dissociation_enthalpy_kj_per_mol": 286.0}
{"bond": "C-S", "radicals_formed": "CSC[S] + [CH2]O", "bond_dissociation_enthalpy_kj_per_mol": 306.7}
{"bond": "C-O", "radicals_formed": "[CH2]SCSC + [OH]", "bond_dissociation_enthalpy_kj_per_mol": 374.0}
{"bond": "C-H", "radicals_formed": "[CH2]SCSCO + [H]", "bond_dissociation_enthalpy_kj_per_mol": 397.8}
{"bond": "C-H", "radicals_formed": "CS[CH]SCO + [H]", "bond_dissociation_enthalpy_kj_per_mol": 383.5}
{"bond": "C-H", "radicals_formed": "CSCS[CH]O + [H]", "bond_dissociation_enthalpy_kj_per_mol": 382.5}
{"bond": "O-H", "radicals_formed": "CSCSC[O] + [H]", "bond_dissociation_enthalpy_kj_per_mol": 440.9}